Relaxed molecules: calculated positions (Å); atoms in the order of the SMILES, hydrogens last

**C=CCOC/C=C\CO**

atom  x (Å)   y (Å)   z (Å)
C1    0.316   -2.670  -1.473
C2    0.154   -1.354  -1.602
C3    -1.149  -0.654  -1.372
O4    -1.035  0.380   -0.401
C5    -0.914  -0.135  0.926
C6    -0.641  1.006   1.859
C7    0.461   1.758   1.780
C8    1.527   1.543   0.744
O9    1.217   2.209   -0.473
H10   1.266   -3.145  -1.668
H11   -0.509  -3.307  -1.181
H12   0.987   -0.722  -1.889
H13   -1.920  -1.372  -1.071
H14   -1.480  -0.155  -2.282
H15   -0.106  -0.872  0.958
H16   -1.843  -0.645  1.196
H17   -1.400  1.245   2.592
H18   0.568   2.606   2.443
H19   1.668   0.471   0.566
H20   2.476   1.952   1.081
H21   0.356   1.861   -0.734

Bonds of each atom but hydrogen, with their lengths:
C1: C2 1.332, H10 1.080, H11 1.082
C2: C1 1.332, C3 1.497, H12 1.084
C3: C2 1.497, O4 1.423, H13 1.096, H14 1.089
O4: C3 1.423, C5 1.429
C5: O4 1.429, C6 1.499, H15 1.094, H16 1.094
C6: C5 1.499, C7 1.336, H17 1.082
C7: C6 1.336, C8 1.502, H18 1.082
C8: C7 1.502, O9 1.422, H19 1.096, H20 1.087
O9: C8 1.422, H21 0.965

Angles: C1–C2–C3 124°, C2–C3–O4 112°, C3–O4–C5 112°, O4–C5–C6 109°, C5–C6–C7 123°, C6–C7–C8 123°, C7–C8–O9 112°

C6=C7 Z: C5 and C8 on the same side

**N#C/C=N\C(=O)CC(F)F**

atom  x (Å)   y (Å)   z (Å)
N1    -3.024  -0.981  0.964
C2    -2.461  -1.064  -0.044
C3    -1.747  -1.111  -1.304
N4    -0.500  -0.905  -1.412
C5    0.285   -0.672  -0.255
O6    0.719   -1.581  0.400
C7    0.547   0.787   0.018
C8    1.743   0.978   0.913
F9    2.874   0.695   0.220
F10   1.814   2.282   1.284
H11   -2.335  -1.320  -2.189
H12   -0.338  1.197   0.512
H13   0.696   1.333   -0.912
H14   1.728   0.361   1.806

Bonds of each atom but hydrogen, with their lengths:
N1: C2 1.158
C2: N1 1.158, C3 1.449
C3: C2 1.449, N4 1.269, H11 1.083
N4: C3 1.269, C5 1.417
C5: N4 1.417, O6 1.202, C7 1.507
O6: C5 1.202
C7: C5 1.507, C8 1.506, H12 1.093, H13 1.089
C8: C7 1.506, F9 1.356, F10 1.358, H14 1.086
F9: C8 1.356
F10: C8 1.358

Angles: N1–C2–C3 178°, C2–C3–N4 124°, C3–N4–C5 120°, N4–C5–O6 121°, N4–C5–C7 114°, O6–C5–C7 125°, C5–C7–C8 112°, C7–C8–F9 109°, C7–C8–F10 109°, F9–C8–F10 107°

C3=N4 Z: C2 and C5 on the same side

**NC(=O)C[C@@H](C(=O)O)c1ccc([N+](=O)[O-])cc1**

atom  x (Å)   y (Å)   z (Å)
N1    3.034   3.049   0.926
C2    2.762   1.719   0.871
O3    3.538   0.873   1.269
C4    1.438   1.360   0.222
C5    1.089   -0.097  0.485
C6    0.924   -0.322  1.973
O7    0.574   0.521   2.758
O8    1.162   -1.596  2.313
C9    -0.186  -0.501  -0.223
C10   -0.147  -1.425  -1.266
C11   -1.307  -1.787  -1.939
C12   -2.503  -1.211  -1.546
N13   -3.736  -1.590  -2.248
O14   -4.776  -1.055  -1.893
O15   -3.648  -2.418  -3.142
C16   -2.578  -0.294  -0.510
C17   -1.410  0.057   0.150
H18   2.314   3.726   0.770
H19   3.857   3.333   1.426
H20   1.520   1.528   -0.853
H21   0.649   2.011   0.601
H22   1.905   -0.733  0.147
H23   1.009   -1.662  3.265
H24   0.797   -1.868  -1.552
H25   -1.296  -2.501  -2.747
H26   -3.534  0.124   -0.234
H27   -1.451  0.761   0.972

Bonds of each atom but hydrogen, with their lengths:
N1: C2 1.359, H18 1.001, H19 1.004
C2: N1 1.359, O3 1.215, C4 1.518
O3: C2 1.215
C4: C2 1.518, C5 1.521, H20 1.091, H21 1.091
C5: C4 1.521, C6 1.514, C9 1.513, H22 1.088
C6: C5 1.514, O7 1.204, O8 1.340
O7: C6 1.204
O8: C6 1.340, H23 0.966
C9: C5 1.513, C10 1.394, C17 1.396
C10: C9 1.394, C11 1.389, H24 1.081
C11: C10 1.389, C12 1.384, H25 1.078
C12: C11 1.384, N13 1.469, C16 1.386
N13: C12 1.469, O14 1.222, O15 1.222
O14: N13 1.222
O15: N13 1.222
C16: C12 1.386, C17 1.387, H26 1.079
C17: C9 1.396, C16 1.387, H27 1.083

Angles: N1–C2–O3 123°, N1–C2–C4 115°, O3–C2–C4 122°, C2–C4–C5 111°, C4–C5–C6 110°, C4–C5–C9 112°, C6–C5–C9 109°, C5–C6–O7 125°, C5–C6–O8 112°, O7–C6–O8 124°, C5–C9–C10 120°, C5–C9–C17 120°, C10–C9–C17 119°, C9–C10–C11 121°, C10–C11–C12 118°, C11–C12–N13 119°, C11–C12–C16 122°, N13–C12–C16 119°, C12–N13–O14 118°, C12–N13–O15 118°, O14–N13–O15 125°, C12–C16–C17 119°, C9–C17–C16 121°

C5 [C@@H]: H22, C6, C9 clockwise seen from C4

**O=C(/C=C/c1cccs1)OCc1cccs1**

atom  x (Å)   y (Å)   z (Å)
O1    0.341   -1.380  1.070
C2    -0.479  -0.533  0.805
C3    -0.227  0.917   0.746
C4    1.002   1.388   1.006
C5    1.400   2.776   0.996
C6    2.656   3.261   1.272
C7    2.738   4.673   1.190
C8    1.542   5.240   0.851
S9    0.316   4.067   0.633
O10   -1.771  -0.800  0.531
C11   -2.118  -2.199  0.530
C12   -1.803  -2.851  -0.773
C13   -0.645  -3.484  -1.139
C14   -0.683  -3.970  -2.471
C15   -1.869  -3.694  -3.094
S16   -2.937  -2.846  -2.065
H17   -1.060  1.557   0.492
H18   1.775   0.670   1.251
H19   3.483   2.615   1.527
H20   3.636   5.243   1.372
H21   1.316   6.285   0.719
H22   -1.583  -2.698  1.334
H23   -3.185  -2.213  0.733
H24   0.197   -3.575  -0.471
H25   0.127   -4.500  -2.946
H26   -2.169  -3.949  -4.096

Bonds of each atom but hydrogen, with their lengths:
O1: C2 1.208
C2: O1 1.208, C3 1.473, O10 1.347
C3: C2 1.473, C4 1.342, H17 1.081
C4: C3 1.342, C5 1.444, H18 1.083
C5: C4 1.444, C6 1.374, S9 1.724
C6: C5 1.374, C7 1.417, H19 1.080
C7: C6 1.417, C8 1.366, H20 1.079
C8: C7 1.366, S9 1.711, H21 1.077
S9: C5 1.724, C8 1.711
O10: C2 1.347, C11 1.441
C11: O10 1.441, C12 1.491, H22 1.087, H23 1.086
C12: C11 1.491, C13 1.370, S16 1.719
C13: C12 1.370, C14 1.418, H24 1.079
C14: C13 1.418, C15 1.368, H25 1.078
C15: C14 1.368, S16 1.708, H26 1.077
S16: C12 1.719, C15 1.708

Angles: O1–C2–C3 126°, O1–C2–O10 124°, C3–C2–O10 111°, C2–C3–C4 120°, C3–C4–C5 126°, C4–C5–C6 126°, C4–C5–S9 123°, C6–C5–S9 111°, C5–C6–C7 113°, C6–C7–C8 112°, C7–C8–S9 112°, C5–S9–C8 92°, C2–O10–C11 115°, O10–C11–C12 112°, C11–C12–C13 128°, C11–C12–S16 121°, C13–C12–S16 111°, C12–C13–C14 113°, C13–C14–C15 112°, C14–C15–S16 112°, C12–S16–C15 92°

C3=C4 E: C2 and C5 on opposite sides

**CS[C@@H](N)C(=O)NCBr**

atom  x (Å)   y (Å)   z (Å)
C1    1.728   -1.272  -0.584
S2    0.105   -1.528  -1.327
C3    -0.979  -1.055  0.079
N4    -0.980  -1.917  1.222
C5    -0.582  0.344   0.522
O6    0.028   0.548   1.550
N7    -0.947  1.350   -0.338
C8    -0.404  2.643   -0.171
Br9   1.391   2.831   -0.982
H10   2.453   -1.682  -1.283
H11   1.802   -1.808  0.359
H12   1.931   -0.214  -0.431
H13   -1.967  -1.025  -0.383
H14   -0.862  -2.883  0.956
H15   -0.249  -1.640  1.866
H16   -1.196  1.067   -1.272
H17   -1.009  3.391   -0.665
H18   -0.262  2.852   0.880

Bonds of each atom but hydrogen, with their lengths:
C1: S2 1.803, H10 1.087, H11 1.087, H12 1.088
S2: C1 1.803, C3 1.837
C3: S2 1.837, N4 1.432, C5 1.520, H13 1.091
N4: C3 1.432, H14 1.009, H15 1.013
C5: C3 1.520, O6 1.213, N7 1.373
O6: C5 1.213
N7: C5 1.373, C8 1.412, H16 1.007
C8: N7 1.412, Br9 1.979, H17 1.081, H18 1.081
Br9: C8 1.979

Angles: C1–S2–C3 100°, S2–C3–N4 117°, S2–C3–C5 108°, N4–C3–C5 109°, C3–C5–O6 122°, C3–C5–N7 115°, O6–C5–N7 123°, C5–N7–C8 120°, N7–C8–Br9 113°

C3 [C@@H]: H13, N4, C5 clockwise seen from S2

**C=CO[C@@H](N)/C=C\CC**

atom  x (Å)   y (Å)   z (Å)
C1    -2.512  -1.300  1.982
C2    -2.551  0.035   1.916
O3    -1.715  0.875   1.268
C4    -0.654  0.267   0.507
N5    -1.096  -0.361  -0.707
C6    0.306   1.383   0.214
C7    1.537   1.211   -0.271
C8    2.175   -0.098  -0.614
C9    2.354   -0.256  -2.123
H10   -1.765  -1.909  1.499
H11   -3.265  -1.799  2.570
H12   -3.325  0.594   2.423
H13   -0.195  -0.493  1.143
H14   -1.857  -1.004  -0.530
H15   -1.418  0.339   -1.362
H16   -0.069  2.377   0.421
H17   2.133   2.097   -0.463
H18   1.574   -0.925  -0.237
H19   3.152   -0.152  -0.128
H20   2.936   0.568   -2.536
H21   2.871   -1.185  -2.360
H22   1.383   -0.268  -2.615

Bonds of each atom but hydrogen, with their lengths:
C1: C2 1.337, H10 1.078, H11 1.078
C2: C1 1.337, O3 1.351, H12 1.081
O3: C2 1.351, C4 1.440
C4: O3 1.440, N5 1.437, C6 1.501, H13 1.092
N5: C4 1.437, H14 1.012, H15 1.011
C6: C4 1.501, C7 1.334, H16 1.082
C7: C6 1.334, C8 1.496, H17 1.085
C8: C7 1.496, C9 1.528, H18 1.090, H19 1.093
C9: C8 1.528, H20 1.090, H21 1.089, H22 1.089

Angles: C1–C2–O3 129°, C2–O3–C4 117°, O3–C4–N5 114°, O3–C4–C6 105°, N5–C4–C6 111°, C4–C6–C7 124°, C6–C7–C8 126°, C7–C8–C9 112°

C4 [C@@H]: H13, N5, C6 clockwise seen from O3
C6=C7 Z: C4 and C8 on the same side